Bond strengths, calculated (isolated molecules, 298.15 K, some bonds left out, machine-learned potential, ±0.02 eV)

CC(C)c1ccc2c(Br)c[nH]c2c1:

bond	radicals formed	bond dissociation enthalpy (eV)
C-H	CC(C)c1ccc2c(Br)[c][nH]c2c1 + hydrogen atom, [H]	5.235
C-H	CC(C)c1c[c]c2c(Br)c[nH]c2c1 + hydrogen atom, [H]	4.939
C-H	CC(C)c1[c]c2[nH]cc(Br)c2cc1 + hydrogen atom, [H]	4.912
C-H	CC(C)c1[c]cc2c(Br)c[nH]c2c1 + hydrogen atom, [H]	4.879
C-H	[CH2]C(C)c1ccc2c(Br)c[nH]c2c1 + hydrogen atom, [H]	4.403
C-C	isopropyl radical, C[CH]C + Brc1c[nH]c2c[c]ccc12	4.380
N-H	CC(C)c1ccc2c(c1)[N]C=C2Br + hydrogen atom, [H]	3.832
C-Br	CC(C)c1ccc2[c]c[nH]c2c1 + bromine atom, [Br]	3.811
C-H	C[C](C)c1ccc2c(Br)c[nH]c2c1 + hydrogen atom, [H]	3.750
C-C	methyl radical, [CH3] + C[CH]c1ccc2c(Br)c[nH]c2c1	3.282

COc1cccc(CO)n1:

bond	radicals formed	bond dissociation enthalpy (eV)
C-H	COc1[c]ccc(CO)n1 + hydrogen atom, [H]	5.011
C-H	COc1cc[c]c(CO)n1 + hydrogen atom, [H]	4.975
C-H	COc1c[c]cc(CO)n1 + hydrogen atom, [H]	4.880
O-H	COc1cccc(C[O])n1 + hydrogen atom, [H]	4.593
C-O	methoxy radical, C[O] + OCc1ccc[c]n1	4.551
C-H	[CH2]Oc1cccc(CO)n1 + hydrogen atom, [H]	4.285
C-C	COc1ccc[c]n1 + [CH2]O	4.241
C-O	[CH2]c1cccc(OC)n1 + hydroxyl radical, [OH]	3.608
C-H	COc1cccc([CH]O)n1 + hydrogen atom, [H]	3.431
C-O	methyl radical, [CH3] + [O]c1cccc(CO)n1	3.104

CC(=O)c1ccc2nc(S(C)(=O)=O)[nH]c2c1:

bond	radicals formed	bond dissociation enthalpy (eV)
C-H	CC(=O)c1c[c]c2nc(S(C)(=O)=O)[nH]c2c1 + hydrogen atom, [H]	4.991
C-H	CC(=O)c1[c]c2[nH]c(S(C)(=O)=O)nc2cc1 + hydrogen atom, [H]	4.920
C-H	CC(=O)c1[c]cc2nc(S(C)(=O)=O)[nH]c2c1 + hydrogen atom, [H]	4.873
C-H	[CH2]S(=O)(=O)c1nc2ccc(C(C)=O)cc2[nH]1 + hydrogen atom, [H]	4.547
N-H	CC(=O)c1ccc2c(c1)[N]C(S(C)(=O)=O)=N2 + hydrogen atom, [H]	4.486
C-C	acetyl radical, C[C]=O + CS(=O)(=O)c1nc2cc[c]cc2[nH]1	4.273
C-H	[CH2]C(=O)c1ccc2nc(S(C)(=O)=O)[nH]c2c1 + hydrogen atom, [H]	4.193
C-C	methyl radical, [CH3] + CS(=O)(=O)c1nc2ccc([C]=O)cc2[nH]1	3.696
C-S	CC(=O)c1ccc2n[c][nH]c2c1 + C[S](=O)=O	3.582
C-S	CC(=O)c1ccc2nc([S](=O)=O)[nH]c2c1 + methyl radical, [CH3]	3.236

ClN1CCC(C2CC2)C1:

bond	radicals formed	bond dissociation enthalpy (eV)
C-H	ClN1CCC(C2[CH]C2)C1 + hydrogen atom, [H]	4.725
C-H	ClN1CCC([C]2CC2)C1 + hydrogen atom, [H]	4.616
C-H	ClN1C[CH]C(C2CC2)C1 + hydrogen atom, [H]	4.250
C-C	ClN1C[CH]CC1 + [CH]1CC1	4.193
C-H	ClN1CC[C](C2CC2)C1 + hydrogen atom, [H]	4.098
Cl-N	chlorine atom, [Cl] + C1CC(C2CC2)C[N]1	2.415

C#CCCC(=O)Cc1ccc(C#N)cc1:

bond	radicals formed	bond dissociation enthalpy (eV)
C-C	C#CCCC(=O)Cc1cc[c]cc1 + [C]#N	5.796
C-H	[C]#CCCC(=O)Cc1ccc(C#N)cc1 + hydrogen atom, [H]	5.782
C-C	[C]#C + [CH2]CC(=O)Cc1ccc(C#N)cc1	5.425
C-H	C#CCCC(=O)Cc1c[c]c(C#N)cc1 + hydrogen atom, [H]	4.968
C-H	C#CCCC(=O)Cc1[c]cc(C#N)cc1 + hydrogen atom, [H]	4.939
C-C	C#CCCC([CH2])=O + N#Cc1cc[c]cc1	4.215
C-H	C#CC[CH]C(=O)Cc1ccc(C#N)cc1 + hydrogen atom, [H]	4.034
C-H	C#C[CH]CC(=O)Cc1ccc(C#N)cc1 + hydrogen atom, [H]	3.887
C-C	C#CC[CH2] + N#Cc1ccc(C[C]=O)cc1	3.711
C-H	C#CCCC(=O)[CH]c1ccc(C#N)cc1 + hydrogen atom, [H]	3.634
C-C	C#C[CH2] + [CH2]C(=O)Cc1ccc(C#N)cc1	3.183
C-C	C#CCC[C]=O + [CH2]c1ccc(C#N)cc1	3.071

CC(=O)OCC(C)CS(C)(=O)=O:

bond	radicals formed	bond dissociation enthalpy (eV)
C-H	[CH2]S(=O)(=O)CC(C)COC(C)=O + hydrogen atom, [H]	4.534
C-H	[CH2]C(COC(C)=O)CS(C)(=O)=O + hydrogen atom, [H]	4.462
C-H	CC(=O)OCC(C)[CH]S(C)(=O)=O + hydrogen atom, [H]	4.347
C-O	acetyl radical, C[C]=O + CC(C[O])CS(C)(=O)=O	4.318
C-H	[CH2]C(=O)OCC(C)CS(C)(=O)=O + hydrogen atom, [H]	4.306
C-H	CC(=O)O[CH]C(C)CS(C)(=O)=O + hydrogen atom, [H]	4.300
C-H	C[C](COC(C)=O)CS(C)(=O)=O + hydrogen atom, [H]	4.191
C-C	methyl radical, [CH3] + CC(CO[C]=O)CS(C)(=O)=O	4.116
C-C	C[CH]COC(C)=O + [CH2]S(C)(=O)=O	4.000
C-O	CC([O])=O + [CH2]C(C)CS(C)(=O)=O	3.923
C-C	CC(=O)OC[CH]CS(C)(=O)=O + methyl radical, [CH3]	3.797
C-C	[CH2]OC(C)=O + C[CH]CS(C)(=O)=O	3.760
C-S	[CH2]C(C)COC(C)=O + C[S](=O)=O	3.147
C-S	CC(=O)OCC(C)C[S](=O)=O + methyl radical, [CH3]	3.124

CC(C)c1c[nH]c2cc(Cl)ccc12:

bond	radicals formed	bond dissociation enthalpy (eV)
C-H	CC(C)c1[c][nH]c2cc(Cl)ccc12 + hydrogen atom, [H]	5.173
C-H	CC(C)c1c[nH]c2[c]c(Cl)ccc12 + hydrogen atom, [H]	4.990
C-H	CC(C)c1c[nH]c2cc(Cl)[c]cc12 + hydrogen atom, [H]	4.971
C-H	CC(C)c1c[nH]c2cc(Cl)c[c]c12 + hydrogen atom, [H]	4.870
C-C	isopropyl radical, C[CH]C + Clc1ccc2[c]c[nH]c2c1	4.682
C-H	[CH2]C(C)c1c[nH]c2cc(Cl)ccc12 + hydrogen atom, [H]	4.397
C-Cl	CC(C)c1c[nH]c2c[c]ccc12 + chlorine atom, [Cl]	4.196
N-H	CC(C)C1=C[N]c2cc(Cl)ccc21 + hydrogen atom, [H]	3.895
C-H	C[C](C)c1c[nH]c2cc(Cl)ccc12 + hydrogen atom, [H]	3.763
C-C	methyl radical, [CH3] + C[CH]c1c[nH]c2cc(Cl)ccc12	3.296

C=CCCC(C=C)c1ccc(N)cc1:

bond	radicals formed	bond dissociation enthalpy (eV)
C-H	C=CCCC(C=C)c1c[c]c(N)cc1 + hydrogen atom, [H]	4.901
C-H	C=CCCC(C=C)c1[c]cc(N)cc1 + hydrogen atom, [H]	4.882
C-H	[CH]=CCCC(C=C)c1ccc(N)cc1 + hydrogen atom, [H]	4.832
C-H	[CH]=CC(CCC=C)c1ccc(N)cc1 + hydrogen atom, [H]	4.794
C-H	C=[C]CCC(C=C)c1ccc(N)cc1 + hydrogen atom, [H]	4.661
C-H	C=[C]C(CCC=C)c1ccc(N)cc1 + hydrogen atom, [H]	4.651
C-N	C=CCCC(C=C)c1cc[c]cc1 + amino radical, [NH2]	4.510
C-C	vinyl radical, [CH]=C + [CH2]CC(C=C)c1ccc(N)cc1	4.382
C-H	C=CC[CH]C(C=C)c1ccc(N)cc1 + hydrogen atom, [H]	4.318
N-H	C=CCCC(C=C)c1ccc([NH])cc1 + hydrogen atom, [H]	3.906
C-C	C=C[CH]CCC=C + Nc1cc[c]cc1	3.868
C-C	C=CCC[CH]c1ccc(N)cc1 + vinyl radical, [CH]=C	3.812
C-H	C=C[CH]CC(C=C)c1ccc(N)cc1 + hydrogen atom, [H]	3.730
C-H	C=CCC[C](C=C)c1ccc(N)cc1 + hydrogen atom, [H]	3.412
C-C	allyl radical, [CH2]C=C + [CH2]C(C=C)c1ccc(N)cc1	3.300
C-C	[CH2]CC=C + C=C[CH]c1ccc(N)cc1	2.908